# Calculated conformers (isolated molecules, atoms numbered as in the SMILES, hydrogens last, ±0.4 kJ/mol)

## C=CO[C@H](/C=C/B(O)O)C(C)=O

conformer,shape,relative energy (kJ/mol)
1,C1-C2-O3-C4 -2°; C2-O3-C4-C5 -168°; O3-C4-C5-C6 -2°; C5-C6-B7-O8 3°; C6-B7-O8-H19 -180°,0.0
2,C1-C2-O3-C4 -3°; C2-O3-C4-C5 -168°; O3-C4-C5-C6 -5°; C5-C6-B7-O8 0°; C6-B7-O8-H19 -180°,10.4
3,C1-C2-O3-C4 6°; C2-O3-C4-C5 -81°; O3-C4-C5-C6 -8°; C5-C6-B7-O8 -1°; C6-B7-O8-H19 179°,15.0
4,C1-C2-O3-C4 -2°; C2-O3-C4-C5 -170°; O3-C4-C5-C6 175°; C5-C6-B7-O8 0°; C6-B7-O8-H19 179°,15.2

## C=CO[C@H](/C=C/B(O)O)C(C)C

conformer,shape,relative energy (kJ/mol)
1,C1-C2-O3-C4 7°; C2-O3-C4-C5 -82°; O3-C4-C5-C6 -5°; C5-C6-B7-O8 -179°; C6-B7-O8-H19 0°,0.0
2,C1-C2-O3-C4 7°; C2-O3-C4-C5 -80°; O3-C4-C5-C6 -9°; C5-C6-B7-O8 0°; C6-B7-O8-H19 -180°,1.8
3,C1-C2-O3-C4 1°; C2-O3-C4-C5 -73°; O3-C4-C5-C6 146°; C5-C6-B7-O8 6°; C6-B7-O8-H19 2°,2.6